Calculated bond strengths (gas phase, 298.15 K, machine-learned potential, ±2 kJ/mol):

CS(=O)(=O)C1CCC(=O)C(S)C1

bond: radicals formed; bond dissociation enthalpy (kJ/mol)
C-H: [CH2]S(=O)(=O)C1CCC(=O)C(S)C1 + [H]; 436.1
C-H: CS(=O)(=O)C1[CH]C(S)C(=O)CC1 + [H]; 406.6
C-H: CS(=O)(=O)[C]1CCC(=O)C(S)C1 + [H]; 406.3
C-H: CS(=O)(=O)C1[CH]CC(=O)C(S)C1 + [H]; 405.4
C-H: CS(=O)(=O)C1C[CH]C(=O)C(S)C1 + [H]; 387.6
S-H: CS(=O)(=O)C1CCC(=O)C([S])C1 + [H]; 365.9
C-H: CS(=O)(=O)C1CCC(=O)[C](S)C1 + [H]; 332.3
C-S: [CH3] + O=C1CCC([S](=O)=O)CC1S; 299.7
C-S: C[S](=O)=O + O=C1CC[CH]CC1S; 295.0
C-S: CS(=O)(=O)C1C[CH]C(=O)CC1 + [SH]; 274.5

CS(=O)(=O)C1CCC(=O)C([N+](=O)[O-])C1

C-H: [CH2]S(=O)(=O)C1CCC(=O)C([N+](=O)[O-])C1 + [H]; 436.4
C-H: CS(=O)(=O)[C]1CCC(=O)C([N+](=O)[O-])C1 + [H]; 410.3
C-H: CS(=O)(=O)C1[CH]C([N+](=O)[O-])C(=O)CC1 + [H]; 409.9
C-H: CS(=O)(=O)C1[CH]CC(=O)C([N+](=O)[O-])C1 + [H]; 407.6
C-H: CS(=O)(=O)C1CCC(=O)[C]([N+](=O)[O-])C1 + [H]; 398.0
C-H: CS(=O)(=O)C1C[CH]C(=O)C([N+](=O)[O-])C1 + [H]; 382.6
C-S: [CH3] + O=C1CCC([S](=O)=O)CC1[N+](=O)[O-]; 302.5
C-S: C[S](=O)=O + O=C1CC[CH]CC1[N+](=O)[O-]; 294.8
C-N: CS(=O)(=O)C1C[CH]C(=O)CC1 + O=[N+][O-]; 207.7

CS(=O)(=O)C1CCC(=O)CC1

C-H: [CH2]S(=O)(=O)C1CCC(=O)CC1 + [H]; 436.2
C-H: CS(=O)(=O)C1[CH]CC(=O)CC1 + [H]; 410.2
C-H: CS(=O)(=O)[C]1CCC(=O)CC1 + [H]; 407.3
C-H: CS(=O)(=O)C1C[CH]C(=O)CC1 + [H]; 382.8
C-S: C[S](=O)=O + O=C1CC[CH]CC1; 297.0
C-S: [CH3] + O=C1CCC([S](=O)=O)CC1; 296.9

CSC1CC(C(C)C)CCC1=O

C-H: [CH2]C(C)C1CCC(=O)C(SC)C1 + [H]; 424.8
C-H: CSC1CC(C(C)C)[CH]CC1=O + [H]; 410.9
C-H: CSC1C[C](C(C)C)CCC1=O + [H]; 408.3
C-H: CSC1CC([C](C)C)CCC1=O + [H]; 408.0
C-H: CSC1[CH]C(C(C)C)CCC1=O + [H]; 406.7
C-H: [CH2]SC1CC(C(C)C)CCC1=O + [H]; 394.7
C-H: CSC1CC(C(C)C)C[CH]C1=O + [H]; 382.6
C-C: C[CH]C1CCC(=O)C(SC)C1 + [CH3]; 364.4
C-C: CSC1C[CH]CCC1=O + C[CH]C; 360.1
C-H: CS[C]1CC(C(C)C)CCC1=O + [H]; 349.5
C-S: [CH3] + CC(C)C1CCC(=O)C([S])C1; 314.3
C-S: C[S] + CC(C)C1C[CH]C(=O)CC1; 272.7

CSC1CC(C(F)(F)F)CCC1=O

C-F: CSC1CC([C](F)F)CCC1=O + [F]; 534.2
C-C: CSC1C[CH]CCC1=O + F[C](F)F; 419.2
C-H: CSC1C[C](C(F)(F)F)CCC1=O + [H]; 418.4
C-H: CSC1[CH]C(C(F)(F)F)CCC1=O + [H]; 417.5
C-H: CSC1CC(C(F)(F)F)[CH]CC1=O + [H]; 416.6
C-H: [CH2]SC1CC(C(F)(F)F)CCC1=O + [H]; 396.2
C-H: CSC1CC(C(F)(F)F)C[CH]C1=O + [H]; 383.7
C-H: CS[C]1CC(C(F)(F)F)CCC1=O + [H]; 350.5
C-S: [CH3] + O=C1CCC(C(F)(F)F)CC1[S]; 316.4
C-S: C[S] + O=C1[CH]CC(C(F)(F)F)CC1; 272.9

CSC1CC(CO)CCC1=O

O-H: CSC1CC(C[O])CCC1=O + [H]; 439.2
C-H: CSC1CC(CO)[CH]CC1=O + [H]; 413.3
C-H: CSC1[CH]C(CO)CCC1=O + [H]; 409.0
C-H: CSC1C[C](CO)CCC1=O + [H]; 407.7
C-H: CSC1CC([CH]O)CCC1=O + [H]; 399.2
C-H: [CH2]SC1CC(CO)CCC1=O + [H]; 394.7
C-O: [CH2]C1CCC(=O)C(SC)C1 + [OH]; 394.3
C-H: CSC1CC(CO)C[CH]C1=O + [H]; 381.2
C-C: CSC1C[CH]CCC1=O + [CH2]O; 360.7
C-H: CS[C]1CC(CO)CCC1=O + [H]; 351.0
C-S: [CH3] + O=C1CCC(CO)CC1[S]; 314.5
C-S: C[S] + O=C1[CH]CC(CO)CC1; 272.4

CSC1CC(Cl)CCC1=O

C-H: CSC1CC(Cl)[CH]CC1=O + [H]; 416.8
C-H: CSC1[CH]C(Cl)CCC1=O + [H]; 414.4
C-H: CSC1C[C](Cl)CCC1=O + [H]; 406.3
C-H: [CH2]SC1CC(Cl)CCC1=O + [H]; 396.1
C-H: CSC1CC(Cl)C[CH]C1=O + [H]; 384.5
C-Cl: CSC1C[CH]CCC1=O + [Cl]; 356.8
C-H: CS[C]1CC(Cl)CCC1=O + [H]; 350.1
C-S: [CH3] + O=C1CCC(Cl)CC1[S]; 316.8
C-S: C[S] + O=C1[CH]CC(Cl)CC1; 273.3

CSC1CC(N(C)C)CCC1=O

C-H: CSC1CC(N(C)C)[CH]CC1=O + [H]; 411.4
C-H: CSC1[CH]C(N(C)C)CCC1=O + [H]; 408.2
C-H: [CH2]SC1CC(N(C)C)CCC1=O + [H]; 395.1
C-H: [CH2]N(C)C1CCC(=O)C(SC)C1 + [H]; 391.4
C-H: CSC1C[C](N(C)C)CCC1=O + [H]; 385.2
C-H: CSC1CC(N(C)C)C[CH]C1=O + [H]; 381.9
C-H: CS[C]1CC(N(C)C)CCC1=O + [H]; 349.3
C-N: CSC1C[CH]CCC1=O + C[N]C; 325.1
C-N: C[N]C1CCC(=O)C(SC)C1 + [CH3]; 320.4
C-S: [CH3] + CN(C)C1CCC(=O)C([S])C1; 314.4
C-S: C[S] + CN(C)C1C[CH]C(=O)CC1; 272.5